Tautomeric equilibria, calculated (gas phase, 298.15 K, ±0.7 kcal/mol)

{"tautomer_a": "CC(C)Sc1c[nH]cn1", "tautomer_b": "CC(C)Sc1cnc[nH]1", "delta_h_a_to_b_kcal_per_mol": -0.6, "delta_g_a_to_b_kcal_per_mol": -0.3}
{"tautomer_a": "CC(C)c1n[nH]cc1N", "tautomer_b": "CC(C)c1[nH]ncc1N", "delta_h_a_to_b_kcal_per_mol": 0.3, "delta_g_a_to_b_kcal_per_mol": 0.1}
{"tautomer_a": "CC(C)C1=C(C#N)CC(=N)C(CF)C1=O", "tautomer_b": "CC(C)c1c(C#N)cc(N)c(CF)c1O", "delta_h_a_to_b_kcal_per_mol": -19.8, "delta_g_a_to_b_kcal_per_mol": -19.4}
{"tautomer_a": "CC(C)C1C(C#N)=CC(=N)C(CF)=C1O", "tautomer_b": "CC(C)c1c(C#N)cc(N)c(CF)c1O", "delta_h_a_to_b_kcal_per_mol": -19.9, "delta_g_a_to_b_kcal_per_mol": -20.0}
{"tautomer_a": "CC(C)C1=C(O)C(CF)C(=N)C=C1C#N", "tautomer_b": "CC(C)c1c(C#N)cc(N)c(CF)c1O", "delta_h_a_to_b_kcal_per_mol": -25.4, "delta_g_a_to_b_kcal_per_mol": -25.6}
{"tautomer_a": "CC(C)C1=C(C#N)CC(=N)C(CF)=C1O", "tautomer_b": "CC(C)c1c(C#N)cc(N)c(CF)c1O", "delta_h_a_to_b_kcal_per_mol": -21.3, "delta_g_a_to_b_kcal_per_mol": -20.9}